Isomers of C8H17NO3S2, calculated (isolated molecules, 298.15 K, from a machine-learned potential, ±0.6 kcal/mol)

isomer	enthalpy above the lowest of these (kcal/mol)
NCC1(S(=O)(=O)CCO)CCSCC1	0.0
CS[C@H]1C[C@H](N)OCC[C@H]1S(C)(=O)=O	5.6